Computed reaction thermochemistry (gas phase, 298.15 K, machine-learned potential, ±3 kJ/mol)

reaction	type	heat of reaction (kJ/mol)	ΔG (kJ/mol)
NNc1ncc(S)c(CCBr)n1 + ClCl (chlorine) = NNc1ncc(S)c(C(Cl)CBr)n1 + Cl (hydrogen chloride)	chlorination of a saturated carbon	-117.0	-114.3